# Bonds broken and formed (computed, gas phase, 298.15 K, bond dissociation enthalpies in kJ/mol, ±2 kJ/mol)

N=C(N)Cc1ccc([N+](=O)[O-])cc1 + F → N=C(N)Cc1ccc(F)cc1 + O=[NH+][O-]
Broken: C-N in N=C(N)Cc1ccc([N+](=O)[O-])cc1 307.1, F-H in F 570.3
Formed: C-F in N=C(N)Cc1ccc(F)cc1 529.2, N-H in O=[NH+][O-] 294.5
ΔH = 877.4 - 823.7 = 53.7 kJ/mol

N=C(O)C[N+](=O)[O-] + CCl → CN=C(O)C[N+](=O)[O-] + Cl
Broken: N-H in N=C(O)C[N+](=O)[O-] 420.9, C-Cl in CCl 349.7
Formed: N-C in CN=C(O)C[N+](=O)[O-] 348.7, H-Cl in Cl 431.1
ΔH = 770.6 - 779.8 = -9.2 kJ/mol

N=CCB(O)O + OO → N=CO + OCB(O)O
Broken: C-C in N=CCB(O)O 379.9, O-O in OO 209.5
Formed: C-O in N=CO 452.5, C-O in OCB(O)O 374.0
ΔH = 589.4 - 826.5 = -237.1 kJ/mol